Isomers of C13H9N7O2 (calculated, isolated molecules, 298.15 K, from a machine-learned potential, ±0.3 kcal/mol)

{"isomer": "COC(=O)c1nnnc2c(/C=N\\c3ccccc3)nnnc12", "delta_h_relative_to_the_lowest_isomer_listed_kcal_per_mol": 1.5}
{"isomer": "COC(=O)c1nnnc2c(/C=N/c3ccccc3)nnnc12", "delta_h_relative_to_the_lowest_isomer_listed_kcal_per_mol": 0.0}